Vibrations, computed (isolated molecules, harmonic)

C=C[P@@H]C, C3H7P

Frequencies (harmonic, cm-1): 78, 193, 218, 356, 551, 688, 702, 735, 883, 904, 974, 1016, 1031, 1049, 1295, 1326, 1430, 1476, 1481, 1644, 2387, 3040, 3128, 3131, 3132, 3141, 3228
Zero-point energy: 234.6 kJ/mol
Entropy at 298.15 K (vibrations below 60 cm^-1 counted as 60): 315.8 J/(mol K)
Rotational constants (GHz): 13.969, 3.435, 3.051

C=C[P@@H]CCC#N, C5H8NP

Frequencies (harmonic, cm-1): 35, 92, 122, 184, 227, 323, 354, 366, 540, 597, 641, 680, 710, 854, 883, 937, 964, 987, 1018, 1040, 1065, 1189, 1230, 1302, 1317, 1364, 1437, 1460, 1476, 1637, 2296, 2417, 3052, 3062, 3102, 3113, 3132, 3142, 3227
Zero-point energy: 308.5 kJ/mol
Entropy at 298.15 K (vibrations below 60 cm^-1 counted as 60): 378.6 J/(mol K)
Rotational constants (GHz): 2.801, 1.631, 1.300